**Reaction energies (calculated, isolated molecules, 298.15 K, machine-learned potential, ±3 kJ/mol)**

reaction,type,reaction enthalpy (kJ/mol),Gibbs energy of reaction (kJ/mol),log10 K
CC(=O)Nc1cc(S(C)(=O)=O)n[nH]1 + ClCl -> CS(=O)(=O)c1cc(NC(=O)CCl)[nH]n1 + Cl,chlorination of a saturated carbon,-108.0,-103.1,18.1
CC(=O)Nc1cc(S(C)(=O)=O)n[nH]1 + ClCl -> CC(=O)Nc1[nH]nc(S(C)(=O)=O)c1Cl + Cl,chlorination of the aromatic ring,-102.8,-100.7,17.6
C#CCCC(O)O + C -> C#C + CCCC(O)O,exchange of groups with methane,32.7,30.3,-5.3
C#CCCC(O)O -> C#CCCC(=O)O + [H][H],loss of hydrogen from the alcohol,9.9,-29.6,5.2
C#CC=NC(=O)Cc1ccc(C#N)cc1 + [H][H] -> C#CCNC(=O)Cc1ccc(C#N)cc1,hydrogenation of the C=N bond,-140.7,-106.5,18.7
C#CC=NC(=O)Cc1ccc(C#N)cc1 + O[N+](=O)[O-] -> C#CC=NC(=O)Cc1ccc(C#N)c([N+](=O)[O-])c1 + O,nitration of the aromatic ring with nitric acid,-95.9,-89.9,15.7
CN(C)C(=O)CBr + ClCl -> CN(C)C(=O)C(Cl)Br + Cl,chlorination of a saturated carbon,-100.3,-98.2,17.2
CN(C)C(=O)CBr + C -> CBr + CC(=O)N(C)C,exchange of groups with methane,4.2,-2.7,0.5